Calculated conformers (isolated molecules, atoms numbered as in the SMILES, hydrogens last, from a machine-learned potential, ±0.004 eV):

C=C[C@H](OC(=O)Cc1ccc(C)cc1)SC:

conformer: shape | energy above the lowest (eV)
1: C1-C2-C3-O4 7°; C2-C3-O4-C5 160°; C3-O4-C5-O6 -13°; O4-C5-C7-C8 -66°; C5-C7-C8-C9 -65° | 0.000
2: C1-C2-C3-O4 7°; C2-C3-O4-C5 159°; C3-O4-C5-O6 -12°; O4-C5-C7-C8 -61°; C5-C7-C8-C9 -72° | 0.003
3: C1-C2-C3-O4 8°; C2-C3-O4-C5 88°; C3-O4-C5-O6 5°; O4-C5-C7-C8 70°; C5-C7-C8-C9 -96° | 0.027
4: C1-C2-C3-O4 -126°; C2-C3-O4-C5 132°; C3-O4-C5-O6 -6°; O4-C5-C7-C8 -82°; C5-C7-C8-C9 -82° | 0.042
5: C1-C2-C3-O4 -123°; C2-C3-O4-C5 129°; C3-O4-C5-O6 4°; O4-C5-C7-C8 76°; C5-C7-C8-C9 81° | 0.104

C=C[C@H](OC(=O)Cc1ccc(Cl)cc1)C1CC1:

1: C1-C2-C3-O4 -123°; C2-C3-O4-C5 143°; C3-O4-C5-O6 -6°; O4-C5-C7-C8 -85°; C5-C7-C8-C9 -76° | 0.000
2: C1-C2-C3-O4 -122°; C2-C3-O4-C5 137°; C3-O4-C5-O6 -3°; O4-C5-C7-C8 -75°; C5-C7-C8-C9 -84° | 0.013
3: C1-C2-C3-O4 -118°; C2-C3-O4-C5 108°; C3-O4-C5-O6 -3°; O4-C5-C7-C8 -81°; C5-C7-C8-C9 102° | 0.020
4: C1-C2-C3-O4 10°; C2-C3-O4-C5 160°; C3-O4-C5-O6 -7°; O4-C5-C7-C8 -82°; C5-C7-C8-C9 -89° | 0.035
5: C1-C2-C3-O4 -1°; C2-C3-O4-C5 144°; C3-O4-C5-O6 -2°; O4-C5-C7-C8 178°; C5-C7-C8-C9 -96° | 0.039

C=C[C@H](OC(=O)Cc1ccc(F)cc1)C(F)(F)F:

1: C1-C2-C3-O4 -116°; C2-C3-O4-C5 88°; C3-O4-C5-O6 6°; O4-C5-C7-C8 80°; C5-C7-C8-C9 -93° | 0.000
2: C1-C2-C3-O4 -114°; C2-C3-O4-C5 91°; C3-O4-C5-O6 5°; O4-C5-C7-C8 88°; C5-C7-C8-C9 79° | 0.003
3: C1-C2-C3-O4 -123°; C2-C3-O4-C5 127°; C3-O4-C5-O6 -6°; O4-C5-C7-C8 -81°; C5-C7-C8-C9 -82° | 0.021
4: C1-C2-C3-O4 -3°; C2-C3-O4-C5 114°; C3-O4-C5-O6 -6°; O4-C5-C7-C8 -81°; C5-C7-C8-C9 92° | 0.024
5: C1-C2-C3-O4 -125°; C2-C3-O4-C5 132°; C3-O4-C5-O6 -4°; O4-C5-C7-C8 -81°; C5-C7-C8-C9 109° | 0.025